**Geometry, calculated (isolated molecules, Å, at the energy minimum)**

**CS[C@@H]1[C@@H](S(N)(=O)=O)NC[C@]1(S)OC#Cc1ccn[nH]1, C10H14N4O3S3**

Rotational constants (GHz): 0.528, 0.124, 0.112

34
C10H14N4O3S3
H 1.993 -2.671 -3.927
O 0.680 -0.854 0.323
C -1.201 0.201 4.349
H -0.542 2.201 -0.421
C 3.156 -1.430 -2.665
C 2.240 -1.220 -1.605
C 0.346 0.544 0.612
C 4.446 -0.977 -2.870
H 1.874 0.839 2.312
C -0.372 1.138 -0.594
C 4.819 -1.516 -4.114
H -0.725 1.167 4.500
H -2.265 0.325 4.167
N -1.651 0.427 -0.639
N 2.850 -2.178 -3.757
H 5.749 -1.402 -4.643
S -3.392 1.148 1.198
C 1.500 -1.033 -0.671
O -3.898 0.723 2.467
H -4.492 1.299 -0.735
O -2.979 2.503 0.998
H -5.416 0.621 0.508
H -1.050 -0.413 5.233
C -2.006 0.111 0.743
C -0.785 0.451 1.637
H -2.334 -0.918 0.865
N -4.505 0.706 0.082
S -0.417 -0.686 2.986
H -1.548 -0.434 -1.156
N 3.847 -2.250 -4.648
S 1.781 1.476 1.133
H 5.017 -0.352 -2.208
H -0.904 1.449 2.062
H 0.184 1.005 -1.520

**CS[C@@H]1[C@H](S(N)(=O)=O)NC[C@@]1(S)OC#Cc1ccn[nH]1, C10H14N4O3S3**

Rotational constants (GHz): 0.540, 0.168, 0.149

34
C10H14N4O3S3
H -2.268 1.534 0.411
C 2.710 0.532 1.520
S -0.412 0.818 -0.973
O 1.351 4.037 2.037
N -0.409 3.766 0.346
C -2.095 0.750 -0.322
C 0.909 -2.214 0.133
H 2.627 1.275 -1.274
O 1.849 -1.559 0.757
C -0.018 -2.756 -0.414
H -2.762 0.901 -1.168
N -1.557 -2.467 -2.235
S 1.024 3.213 0.913
S 2.658 -0.064 -1.218
H -1.868 -5.138 -0.441
N 1.695 1.091 2.417
C -1.107 -3.215 -1.194
H -1.174 -1.587 -2.534
H -2.288 -0.231 0.108
O 1.971 3.045 -0.151
H -0.139 -0.311 1.072
H -0.284 1.758 2.182
N -2.612 -3.008 -2.860
C 0.620 1.582 1.599
H 2.050 1.787 3.059
H -3.646 -4.781 -2.505
C 0.455 0.456 0.570
C 1.885 -0.143 0.425
H 3.355 1.287 1.073
H -0.550 4.729 0.617
C -1.928 -4.325 -1.141
H 3.318 -0.210 2.032
H -0.519 3.590 -0.644
C -2.838 -4.141 -2.198

**NNc1ncncc1NS(=O)(=O)[C@@H]1CCCS1, C8H13N5O2S2**

Rotational constants (GHz): 0.653, 0.305, 0.242

30
C8H13N5O2S2
H -0.524 -3.364 -2.343
O -2.514 1.190 0.511
H -0.767 0.452 -1.344
N 0.813 3.865 0.600
C -2.261 -1.119 -1.673
S 0.213 -1.679 -0.814
H -2.039 -0.998 -2.734
O -2.202 -1.093 1.457
C 1.845 1.349 0.946
H 3.973 0.530 0.057
H 1.790 -0.670 0.888
N -0.373 0.512 1.572
C -2.274 -2.597 -1.295
H 2.756 4.346 0.149
H -1.038 3.085 1.135
C -0.830 -3.086 -1.336
N 2.653 2.346 0.600
H -2.671 -2.711 -0.290
N 3.726 -0.139 0.780
S -1.704 0.039 0.744
H 0.056 -0.244 2.086
C 2.088 3.547 0.441
C 0.007 2.859 0.977
H -3.209 -0.625 -1.465
H -2.892 -3.174 -1.982
H 4.302 0.097 1.578
N 2.385 0.102 1.150
H -0.653 -3.921 -0.665
C 0.467 1.570 1.153
C -1.122 -0.469 -0.883

**C[C@@H](CC(=O)O)O[N+](=O)[O-], C4H7NO5**

Rotational constants (GHz): 2.523, 0.733, 0.645

17
C4H7NO5
O -0.322 1.831 0.061
H 1.711 -3.348 -0.026
C 0.693 -1.789 0.061
O -0.304 -2.379 0.388
C 0.811 -0.301 -0.120
H -0.993 0.552 -2.058
H 1.241 -0.097 -1.101
H 1.522 0.057 0.625
H -1.650 -0.883 -1.247
C -1.452 0.181 -1.143
O 0.310 1.551 2.190
N 0.154 2.331 1.282
O 1.864 -2.407 -0.176
H -1.006 0.093 0.963
H -2.394 0.700 -0.988
C -0.529 0.395 0.035
O 0.344 3.513 1.255

**CNc1cccnc1F, C6H7FN2**

Rotational constants (GHz): 2.627, 1.549, 0.983

16
C6H7FN2
H 0.985 1.490 -0.049
F -1.499 -2.214 0.259
C 2.063 -0.372 0.074
C -0.334 -0.198 0.116
H 2.812 -2.385 0.214
C 0.910 0.416 0.036
H -2.328 -0.105 -0.094
C -1.604 1.850 -0.265
C 1.945 -1.742 0.180
N -1.539 0.467 0.148
H -1.189 2.014 -1.265
N 0.747 -2.355 0.242
C -0.303 -1.600 0.209
H 3.039 0.086 0.018
H -2.643 2.165 -0.262
H -1.063 2.482 0.439

**CO[C@@H]1Nc2c(nnc(C#N)c2NO)[C@H]1C, C9H11N5O2**

Rotational constants (GHz): 0.865, 0.407, 0.313

27
C9H11N5O2
N 0.047 -1.603 2.016
H -0.696 1.079 2.416
H 0.176 -2.855 -2.461
H -1.801 2.055 -1.727
O -1.560 1.848 0.332
H 2.264 1.097 1.601
H 1.657 0.620 3.189
C 1.463 1.250 2.324
H -3.014 2.807 -0.684
N 0.559 -1.972 -2.141
C 0.244 -4.188 -0.463
C 0.242 -0.545 -0.154
C -1.954 2.604 -0.794
N 0.338 0.747 -0.628
H -1.407 3.550 -0.840
H 1.475 2.292 2.640
C 0.112 0.888 1.713
C 0.106 -0.540 1.239
C 0.217 -2.866 0.104
C -0.170 1.645 0.408
C 0.314 -1.772 -0.780
H 0.654 -0.711 -3.538
O -0.050 -0.949 -2.928
N 0.261 -5.197 -1.032
N 0.097 -2.801 1.431
H 0.345 2.607 0.341
H 0.081 0.909 -1.586